**Reaction enthalpies from bond strengths (calculated, isolated molecules, 298.15 K, bond dissociation enthalpies in kcal/mol, ±0.6 kcal/mol)**

CC(=O)C(=O)CC(=O)c1cccs1 + N → CC(=O)C(N)=O + CC(=O)c1cccs1
Broken: C-C in CC(=O)C(=O)CC(=O)c1cccs1 78.2, N-H in N 107.2
Formed: C-N in CC(=O)C(N)=O 101.5, C-H in CC(=O)c1cccs1 96.7
ΔH = 185.4 - 198.2 = -12.8 kcal/mol

CCc1cncc(CO)c1 + ClCl → CCCl + OCc1cncc(Cl)c1
Broken: C-C in CCc1cncc(CO)c1 102.9, Cl-Cl in ClCl 57.8
Formed: C-Cl in CCCl 84.7, C-Cl in OCc1cncc(Cl)c1 96.3
ΔH = 160.7 - 181.0 = -20.3 kcal/mol

Nc1cccc(OCC(F)(F)F)c1 + F → NF + FC(F)(F)COc1ccccc1
Broken: N-C in Nc1cccc(OCC(F)(F)F)c1 104.7, F-H in F 136.3
Formed: N-F in NF 69.7, C-H in FC(F)(F)COc1ccccc1 112.7
ΔH = 241.0 - 182.4 = 58.6 kcal/mol